# Computed tautomeric equilibria (gas phase, 298.15 K, ±0.3 to 0.8 kcal/mol)

tautomer A: tautomer B; ΔH (A to B) (kcal/mol); ΔG (A to B) (kcal/mol)
- C=C(O)C(C)=S: CC(=O)C(C)=S; -4.2; -5.3
- C=C(O)C(=C)S: CC(=O)C(C)=S; -12.6; -13.1
- C=C(S)C(C)=O: CC(=O)C(C)=S; 1.0; 0.5
- NC(Cc1ncns1)c1n[nH]c(=Nc2ncsn2)s1: NC(Cc1ncns1)c1nnc(Nc2ncsn2)s1; -3.7; -3.7
- NC(C=C1N=CNS1)c1n[nH]c(=Nc2ncsn2)s1: NC(Cc1ncns1)c1nnc(Nc2ncsn2)s1; -30.0; -29.3
- NC(C=C1N=CNS1)c1nnc(Nc2ncsn2)s1: NC(Cc1ncns1)c1nnc(Nc2ncsn2)s1; -28.2; -27.2
- NC(C=C1NC=NS1)c1nnc(Nc2ncsn2)s1: NC(Cc1ncns1)c1nnc(Nc2ncsn2)s1; -16.2; -16.0
- CCC1=C(O)C(c2ccc(OC)cc2)CC1: CCC1CCC(c2ccc(OC)cc2)C1=O; -8.5; -8.1
- CCC1CCC(c2ccc(OC)cc2)=C1O: CCC1CCC(c2ccc(OC)cc2)C1=O; -6.3; -6.3
- CCc1cnc(Br)[nH]1: CCc1c[nH]c(Br)n1; -0.8; -0.7
- C=CC=C=[N+]([O-])O: C=CC=C[N+](=O)[O-]; -42.3; -41.5
- COc1ncc(=N)[nH]n1: COc1ncc(N)nn1; -9.7; -9.6